Conformers, computed (isolated molecules, atoms numbered as in the SMILES, hydrogens last, machine-learned potential, ±0.4 kJ/mol)

C[S@@](=O)[C@@H](O)CC(N)=O

conformer	shape	relative energy (kJ/mol)
1	C1-S2-C4-O5 73°; S2-C4-O5-H14 88°; S2-C4-C6-C7 -62°; C4-C6-C7-N8 115°; C6-C7-N8-H17 -16°; hydrogen bond O5-H···O9 1.95 Å	0.00
2	C1-S2-C4-O5 -71°; S2-C4-O5-H14 -37°; S2-C4-C6-C7 167°; C4-C6-C7-N8 38°; C6-C7-N8-H17 3°; hydrogen bond O5-H···O3 1.99 Å; hydrogen bond N8-H···O5 2.08 Å	8.09
3	C1-S2-C4-O5 64°; S2-C4-O5-H14 163°; S2-C4-C6-C7 179°; C4-C6-C7-N8 -143°; C6-C7-N8-H17 -178°; hydrogen bond O5-H···O9 1.89 Å	8.93
4	C1-S2-C4-O5 -71°; S2-C4-O5-H14 -34°; S2-C4-C6-C7 -72°; C4-C6-C7-N8 -58°; C6-C7-N8-H17 177°; hydrogen bond O5-H···O3 1.98 Å; hydrogen bond N8-H···O5 2.10 Å	10.22

C[S@@](=O)[C@H](O)CC(N)=O

conformer	shape	relative energy (kJ/mol)
1	C1-S2-C4-O5 -79°; S2-C4-O5-H14 -28°; S2-C4-C6-C7 -71°; C4-C6-C7-N8 167°; C6-C7-N8-H17 -179°; hydrogen bond O5-H···O3 1.89 Å	0.00
2	C1-S2-C4-O5 -75°; S2-C4-O5-H14 -31°; S2-C4-C6-C7 -176°; C4-C6-C7-N8 -47°; C6-C7-N8-H17 177°; hydrogen bond O5-H···O3 1.91 Å; hydrogen bond N8-H···O5 2.07 Å	0.70
3	C1-S2-C4-O5 -34°; S2-C4-O5-H14 -94°; S2-C4-C6-C7 78°; C4-C6-C7-N8 -133°; C6-C7-N8-H17 31°; hydrogen bond O5-H···O9 1.79 Å	1.80
4	C1-S2-C4-O5 -48°; S2-C4-O5-H14 -80°; S2-C4-C6-C7 95°; C4-C6-C7-N8 -36°; C6-C7-N8-H17 -172°; hydrogen bond N8-H···O3 1.83 Å	3.35
5	C1-S2-C4-O5 -160°; S2-C4-O5-H14 44°; S2-C4-C6-C7 46°; C4-C6-C7-N8 61°; C6-C7-N8-H17 -16°; hydrogen bond O5-H···O3 2.14 Å; hydrogen bond N8-H···O5 2.18 Å	5.93

C[S@@](=O)[C@@H](O)CCC#N

conformer	shape	relative energy (kJ/mol)
1	C1-S2-C4-O5 -69°; S2-C4-O5-H14 -39°; S2-C4-C6-C7 174°; C4-C6-C7-C8 -64°; hydrogen bond O5-H···O3 2.06 Å	0.00
2	C1-S2-C4-O5 -69°; S2-C4-O5-H14 -38°; S2-C4-C6-C7 174°; C4-C6-C7-C8 -180°; hydrogen bond O5-H···O3 2.04 Å	0.59
3	C1-S2-C4-O5 -69°; S2-C4-O5-H14 -36°; S2-C4-C6-C7 65°; C4-C6-C7-C8 -78°; hydrogen bond O5-H···O3 1.97 Å	4.89
4	C1-S2-C4-O5 -68°; S2-C4-O5-H14 -40°; S2-C4-C6-C7 59°; C4-C6-C7-C8 60°; hydrogen bond O5-H···O3 2.06 Å	7.08
5	C1-S2-C4-O5 -69°; S2-C4-O5-H14 -39°; S2-C4-C6-C7 61°; C4-C6-C7-C8 178°; hydrogen bond O5-H···O3 2.04 Å	7.13

C[S@@](=O)[C@@H](O)CCC(=O)O

conformer	shape	relative energy (kJ/mol)
1	C1-S2-C4-O5 -69°; S2-C4-O5-H15 -39°; S2-C4-C6-C7 173°; C4-C6-C7-C8 -71°; C6-C7-C8-O9 -6°; hydrogen bond O5-H···O3 2.04 Å	0.00
2	C1-S2-C4-O5 -70°; S2-C4-O5-H15 -38°; S2-C4-C6-C7 172°; C4-C6-C7-C8 -179°; C6-C7-C8-O9 1°; hydrogen bond O5-H···O3 2.04 Å	0.96
3	C1-S2-C4-O5 -65°; S2-C4-O5-H15 -39°; S2-C4-C6-C7 72°; C4-C6-C7-C8 -80°; C6-C7-C8-O9 -22°; hydrogen bond O5-H···O3 2.05 Å	2.47
4	C1-S2-C4-O5 -69°; S2-C4-O5-H15 -39°; S2-C4-C6-C7 61°; C4-C6-C7-C8 180°; C6-C7-C8-O9 10°; hydrogen bond O5-H···O3 2.04 Å	6.76
5	C1-S2-C4-O5 -69°; S2-C4-O5-H15 -38°; S2-C4-C6-C7 173°; C4-C6-C7-C8 -178°; C6-C7-C8-O9 -102°; hydrogen bond O5-H···O3 2.05 Å	7.54

C[S@@](=O)[C@H](O)CCC(=O)O

conformer	shape	relative energy (kJ/mol)
1	C1-S2-C4-O5 -159°; S2-C4-O5-H15 44°; S2-C4-C6-C7 55°; C4-C6-C7-C8 -87°; C6-C7-C8-O9 -11°; hydrogen bond O5-H···O3 2.12 Å	0.00
2	C1-S2-C4-O5 -150°; S2-C4-O5-H15 41°; S2-C4-C6-C7 -172°; C4-C6-C7-C8 72°; C6-C7-C8-O9 7°; hydrogen bond O5-H···O3 2.09 Å	0.05
3	C1-S2-C4-O5 -73°; S2-C4-O5-H15 -34°; S2-C4-C6-C7 177°; C4-C6-C7-C8 -179°; C6-C7-C8-O9 -1°; hydrogen bond O5-H···O3 1.97 Å	0.86
4	C1-S2-C4-O5 -54°; S2-C4-O5-H15 -72°; S2-C4-C6-C7 56°; C4-C6-C7-C8 63°; C6-C7-C8-O9 94°; hydrogen bond O10-H···O3 1.69 Å	1.04
5	C1-S2-C4-O5 -77°; S2-C4-O5-H15 -29°; S2-C4-C6-C7 63°; C4-C6-C7-C8 179°; C6-C7-C8-O9 5°; hydrogen bond O5-H···O3 1.93 Å	2.31

C[S@@](=O)[C@@H](O)CCCl

conformer	shape	relative energy (kJ/mol)
1	C1-S2-C4-O5 -68°; S2-C4-O5-H13 -40°; S2-C4-C6-C7 172°; C4-C6-C7-Cl8 -67°; hydrogen bond O5-H···O3 2.07 Å	0.00
2	C1-S2-C4-O5 -69°; S2-C4-O5-H13 -38°; S2-C4-C6-C7 172°; C4-C6-C7-Cl8 -179°; hydrogen bond O5-H···O3 2.04 Å	1.55
3	C1-S2-C4-O5 -68°; S2-C4-O5-H13 -41°; S2-C4-C6-C7 56°; C4-C6-C7-Cl8 62°; hydrogen bond O5-H···O3 2.06 Å	6.05
4	C1-S2-C4-O5 -69°; S2-C4-O5-H13 -39°; S2-C4-C6-C7 59°; C4-C6-C7-Cl8 178°; hydrogen bond O5-H···O3 2.04 Å	7.05
5	C1-S2-C4-O5 67°; S2-C4-O5-H13 83°; S2-C4-C6-C7 -52°; C4-C6-C7-Cl8 -64°	8.08